Computed enthalpies of isomers (gas phase, 298.15 K)

C11H18BN5O4S (±1.3 kJ/mol):

{"isomer": "NN[C@H]1OCS[C@@H]1/C=N/[C@H](N)c1ccc(NO)c(B(O)O)c1", "enthalpy_above_the_lowest_of_these_kj_per_mol": 0.0}
{"isomer": "NN[C@H]1OCS[C@H]1/C=N\\[C@@H](N)c1ccc(NO)c(B(O)O)c1", "enthalpy_above_the_lowest_of_these_kj_per_mol": 10.0}
{"isomer": "NN[C@H]1OCS[C@@H]1/C=N/[C@@H](N)c1ccc(NO)c(B(O)O)c1", "enthalpy_above_the_lowest_of_these_kj_per_mol": 11.4}
{"isomer": "NN[C@H]1OCS[C@H]1/C=N\\[C@H](N)c1ccc(NO)c(B(O)O)c1", "enthalpy_above_the_lowest_of_these_kj_per_mol": 32.6}

C9H14OS (±2 kJ/mol):

{"isomer": "C=C[C@H](CO)S/C=C\\C1CC1", "enthalpy_above_the_lowest_of_these_kj_per_mol": 0.0}
{"isomer": "C=CCC(=C)CO/C=C/SC", "enthalpy_above_the_lowest_of_these_kj_per_mol": 0.6}
{"isomer": "C=C(CO/C=C\\S)C1CCC1", "enthalpy_above_the_lowest_of_these_kj_per_mol": 5.7}
{"isomer": "C=C(/C=C/[S@](C)=O)C1CCC1", "enthalpy_above_the_lowest_of_these_kj_per_mol": 23.3}

C2H7ClN2O2S (±1.5 kJ/mol):

{"isomer": "NCS(=O)(=O)NCCl", "enthalpy_above_the_lowest_of_these_kj_per_mol": 0.0}
{"isomer": "NCNS(=O)(=O)CCl", "enthalpy_above_the_lowest_of_these_kj_per_mol": 15.9}

C4H7BrO2 (±1.4 kJ/mol):

{"isomer": "CCOC(=O)CBr", "enthalpy_above_the_lowest_of_these_kj_per_mol": 0.0}
{"isomer": "COCCC(=O)Br", "enthalpy_above_the_lowest_of_these_kj_per_mol": 59.6}
{"isomer": "COCC(=O)CBr", "enthalpy_above_the_lowest_of_these_kj_per_mol": 96.5}

C10H18OSi (±0.9 kJ/mol):

{"isomer": "C=CO[C@H](C=C)/C=C/[Si](C)(C)C", "enthalpy_above_the_lowest_of_these_kj_per_mol": 0.0}
{"isomer": "C=CO[C@H](C=C)/C=C\\[Si](C)(C)C", "enthalpy_above_the_lowest_of_these_kj_per_mol": 7.9}

C14H18ClNS2 (±1.2 kJ/mol):

{"isomer": "Clc1ccnc(SC2CC[C@H]3CSC[C@@H]3CC2)c1", "enthalpy_above_the_lowest_of_these_kj_per_mol": 0.0}
{"isomer": "Clc1ccnc(S[C@@H]2CC[C@H]3CSC[C@H]3CC2)c1", "enthalpy_above_the_lowest_of_these_kj_per_mol": 5.9}
{"isomer": "Clc1ccnc(S[C@H]2CC[C@H]3CSC[C@H]3CC2)c1", "enthalpy_above_the_lowest_of_these_kj_per_mol": 8.1}

C11H13F3N2O (±1.1 kJ/mol):

{"isomer": "CCO[C@H]1Cc2ccnnc2[C@H](C(F)(F)F)C1", "enthalpy_above_the_lowest_of_these_kj_per_mol": 0.0}
{"isomer": "CCO[C@H]1Cc2ccnnc2[C@@H](C(F)(F)F)C1", "enthalpy_above_the_lowest_of_these_kj_per_mol": 4.7}

C9H18OS2 (±0.9 kJ/mol):

{"isomer": "CCS[C@H]1CCS[C@@H](CCO)C1", "enthalpy_above_the_lowest_of_these_kj_per_mol": 0.0}
{"isomer": "CCS[C@H]1CCS[C@H](CCO)C1", "enthalpy_above_the_lowest_of_these_kj_per_mol": 1.2}